## Calculated bonds broken and formed (isolated molecules, 298.15 K, bond dissociation enthalpies in kcal/mol, from a machine-learned potential, ±0.5 kcal/mol)

CC#Cc1cnn[nH]1 + F (hydrogen fluoride) → CF (fluoromethane) + C#Cc1cnn[nH]1; broken C-C in CC#Cc1cnn[nH]1 124.0, F-H in F (hydrogen fluoride) 136.3; formed C-F in CF (fluoromethane) 110.3, C-H in C#Cc1cnn[nH]1 130.5; ΔH 260.3 - 240.8 = 19.5 kcal/mol

COC(=O)C1CCCC(C2CC2)C1 + S (hydrogen sulfide) → SC1CC1 (mercaptocyclopropane) + COC(=O)C1CCCCC1 (methoxycarbonylcyclohexane); broken C-C in COC(=O)C1CCCC(C2CC2)C1 98.5, S-H in S (hydrogen sulfide) 90.9; formed C-S in SC1CC1 (mercaptocyclopropane) 83.5, C-H in COC(=O)C1CCCCC1 (methoxycarbonylcyclohexane) 99.0; ΔH 189.4 - 182.5 = 6.9 kcal/mol